Geometry of C=CC[C@@H](N=O)C1CC1, C7H11NO, computed (gas phase, Å, at the energy minimum)

Rotational constants (GHz): 2.372, 1.075, 0.815

20
C7H11NO
C 0.0490 -0.4930 -0.1011
H -2.7656 -0.8139 -0.5931
H -2.8053 1.9154 0.7930
C -3.1571 0.9490 0.4555
C 2.2146 0.7722 0.5128
H 1.7074 1.0684 1.4192
C 1.4598 -0.1024 -0.4478
N -0.1794 -1.8242 -0.7309
C -2.3805 0.1480 -0.2717
H -0.8837 0.4585 -1.7638
H -4.1623 0.6627 0.7275
C -0.9777 0.4797 -0.6747
C 2.5862 -0.6767 0.3603
H 1.6417 0.0548 -1.5025
H 2.3218 -1.3491 1.1635
O -0.2741 -2.7271 0.0655
H 3.5055 -0.9147 -0.1510
H -0.0629 -0.6062 0.9803
H -0.7184 1.4854 -0.3414
H 2.8811 1.5133 0.1004